Electron affinities of radicals, computed (isolated molecules, 298.15 K, machine-learned potential, ±2 kJ/mol)

radical: anion | electron affinity (kJ/mol)
- COC(=O)c1cc(C([NH])=O)n[nH]1: COC(=O)c1cc(C([NH-])=O)n[nH]1 | 295
- COC(=O)C1=CC(C)=N[N]1: COC(=O)c1cc(C)n[n-]1 | 319
- COC(=O)C1=CC(C(N)=O)=N[N]1: COC(=O)c1cc(C(N)=O)n[n-]1 | 386
- COC(=O)C1=CC(C(F)(F)F)=N[N]1: COC(=O)c1cc(C(F)(F)F)n[n-]1 | 404